# Interaction energies, calculated (isolated molecules, molecules kept rigid in the shapes that they have in contact, zero with the same shapes far apart, ±0.4 kJ/mol)

## [SiH3]/C=C/Cl and CNC, Si···N

{"distance_angstrom": 2.49, "energy_kj_per_mol": -14.3}
{"distance_angstrom": 2.69, "energy_kj_per_mol": -23.1}
{"distance_angstrom": 2.89, "energy_kj_per_mol": -25.2}
{"distance_angstrom": 3.09, "energy_kj_per_mol": -24.0}
{"distance_angstrom": 3.29, "energy_kj_per_mol": -21.4}
{"distance_angstrom": 3.59, "energy_kj_per_mol": -16.9}
{"distance_angstrom": 3.89, "energy_kj_per_mol": -12.8}
{"distance_angstrom": 4.39, "energy_kj_per_mol": -7.9}
{"distance_angstrom": 4.89, "energy_kj_per_mol": -5.0}
{"distance_angstrom": 5.89, "energy_kj_per_mol": -2.1}
{"distance_angstrom": 6.89, "energy_kj_per_mol": -1.0}
{"distance_angstrom": 8.89, "energy_kj_per_mol": -0.3}

## C[P@@H]P(C)C and CNC(C)=O, P···H

{"distance_angstrom": 2.22, "energy_kj_per_mol": -14.6}
{"distance_angstrom": 2.42, "energy_kj_per_mol": -22.8}
{"distance_angstrom": 2.62, "energy_kj_per_mol": -24.8}
{"distance_angstrom": 2.82, "energy_kj_per_mol": -23.6}
{"distance_angstrom": 3.02, "energy_kj_per_mol": -21.2}
{"distance_angstrom": 3.32, "energy_kj_per_mol": -16.9}
{"distance_angstrom": 3.62, "energy_kj_per_mol": -13.0}
{"distance_angstrom": 4.12, "energy_kj_per_mol": -8.3}
{"distance_angstrom": 4.62, "energy_kj_per_mol": -5.4}
{"distance_angstrom": 5.62, "energy_kj_per_mol": -2.3}
{"distance_angstrom": 6.62, "energy_kj_per_mol": -1.1}
{"distance_angstrom": 8.62, "energy_kj_per_mol": -0.4}

## CC1OCCO1 and CN, C···N

{"distance_angstrom": 2.89, "energy_kj_per_mol": -8.4}
{"distance_angstrom": 3.09, "energy_kj_per_mol": -20.1}
{"distance_angstrom": 3.29, "energy_kj_per_mol": -22.7}
{"distance_angstrom": 3.49, "energy_kj_per_mol": -21.3}
{"distance_angstrom": 3.69, "energy_kj_per_mol": -18.5}
{"distance_angstrom": 3.99, "energy_kj_per_mol": -14.0}
{"distance_angstrom": 4.29, "energy_kj_per_mol": -10.2}
{"distance_angstrom": 4.79, "energy_kj_per_mol": -5.9}
{"distance_angstrom": 5.29, "energy_kj_per_mol": -3.4}
{"distance_angstrom": 6.29, "energy_kj_per_mol": -1.3}
{"distance_angstrom": 7.29, "energy_kj_per_mol": -0.6}
{"distance_angstrom": 9.29, "energy_kj_per_mol": -0.2}

## C/C(C#N)=N/O and c1cc[nH]c1, C···N

{"distance_angstrom": 2.86, "energy_kj_per_mol": -14.7}
{"distance_angstrom": 3.06, "energy_kj_per_mol": -25.7}
{"distance_angstrom": 3.26, "energy_kj_per_mol": -28.2}
{"distance_angstrom": 3.46, "energy_kj_per_mol": -26.8}
{"distance_angstrom": 3.66, "energy_kj_per_mol": -23.8}
{"distance_angstrom": 3.96, "energy_kj_per_mol": -19.0}
{"distance_angstrom": 4.26, "energy_kj_per_mol": -14.7}
{"distance_angstrom": 4.76, "energy_kj_per_mol": -9.6}
{"distance_angstrom": 5.26, "energy_kj_per_mol": -6.4}
{"distance_angstrom": 6.26, "energy_kj_per_mol": -3.2}
{"distance_angstrom": 7.26, "energy_kj_per_mol": -1.8}
{"distance_angstrom": 9.26, "energy_kj_per_mol": -0.7}

## C=CCCN=O and C, C···C

{"distance_angstrom": 3.31, "energy_kj_per_mol": -2.3}
{"distance_angstrom": 3.51, "energy_kj_per_mol": -5.5}
{"distance_angstrom": 3.71, "energy_kj_per_mol": -6.2}
{"distance_angstrom": 3.91, "energy_kj_per_mol": -5.8}
{"distance_angstrom": 4.11, "energy_kj_per_mol": -5.0}
{"distance_angstrom": 4.41, "energy_kj_per_mol": -3.7}
{"distance_angstrom": 4.71, "energy_kj_per_mol": -2.6}
{"distance_angstrom": 5.21, "energy_kj_per_mol": -1.5}
{"distance_angstrom": 5.71, "energy_kj_per_mol": -0.8}
{"distance_angstrom": 6.71, "energy_kj_per_mol": -0.3}
{"distance_angstrom": 7.71, "energy_kj_per_mol": -0.2}
{"distance_angstrom": 9.71, "energy_kj_per_mol": 0.0}

## CC(=O)C(F)F and c1cc[nH]c1, O···N

{"distance_angstrom": 2.62, "energy_kj_per_mol": -12.9}
{"distance_angstrom": 2.82, "energy_kj_per_mol": -23.7}
{"distance_angstrom": 3.02, "energy_kj_per_mol": -26.2}
{"distance_angstrom": 3.22, "energy_kj_per_mol": -24.8}
{"distance_angstrom": 3.42, "energy_kj_per_mol": -21.9}
{"distance_angstrom": 3.72, "energy_kj_per_mol": -17.1}
{"distance_angstrom": 4.02, "energy_kj_per_mol": -12.9}
{"distance_angstrom": 4.52, "energy_kj_per_mol": -7.9}
{"distance_angstrom": 5.02, "energy_kj_per_mol": -4.8}
{"distance_angstrom": 6.02, "energy_kj_per_mol": -2.0}
{"distance_angstrom": 7.02, "energy_kj_per_mol": -1.0}
{"distance_angstrom": 9.02, "energy_kj_per_mol": -0.3}